Calculated bond strengths (isolated molecules, 298.15 K, some bonds left out, ±2 kJ/mol)

BrC1C=CC2=CC=CC21:

bond: radicals formed | bond dissociation enthalpy (kJ/mol)
- C-Br: [Br] (bromine atom) + [CH]1C=CC2=CC=CC12 | 215.8
- C-H: BrC1C=CC2=CC=C[C]21 + [H] (hydrogen atom) | 308.7
- C-H: Br[C]1C=CC2=CC=CC12 + [H] (hydrogen atom) | 340.1
- C-H: BrC1C=[C]C2=CC=CC21 + [H] (hydrogen atom) | 480.0
- C-H: BrC1C=CC2=C[C]=CC21 + [H] (hydrogen atom) | 480.8
- C-H: BrC1C=CC2=[C]C=CC21 + [H] (hydrogen atom) | 483.3
- C-H: BrC1[C]=CC2=CC=CC21 + [H] (hydrogen atom) | 483.5
- C-H: BrC1C=CC2=CC=[C]C21 + [H] (hydrogen atom) | 485.5

FCCCCCCc1ccccc1:

- C-C: [CH2]CCCCF + [CH2]c1ccccc1 (benzyl radical) | 324.0
- C-H: FCCCCC[CH]c1ccccc1 + [H] (hydrogen atom) | 369.3
- C-C: [CH2]CCF + [CH2]CCc1ccccc1 | 373.8
- C-C: [CH2]CCCF + [CH2]Cc1ccccc1 | 375.3
- C-C: [CH2]CF + [CH2]CCCc1ccccc1 | 376.8
- C-C: [CH2]F + [CH2]CCCCc1ccccc1 | 385.2
- C-H: FCC[CH]CCCc1ccccc1 + [H] (hydrogen atom) | 410.4
- C-H: FCCC[CH]CCc1ccccc1 + [H] (hydrogen atom) | 410.4
- C-H: FCCCC[CH]Cc1ccccc1 + [H] (hydrogen atom) | 414.0
- C-H: F[CH]CCCCCc1ccccc1 + [H] (hydrogen atom) | 416.7
- C-H: FC[CH]CCCCc1ccccc1 + [H] (hydrogen atom) | 417.4
- C-C: [CH2]CCCCCF + [c]1ccccc1 (phenyl radical) | 430.4
- C-H: FCCCCCCc1[c]cccc1 + [H] (hydrogen atom) | 470.1
- C-H: FCCCCCCc1c[c]ccc1 + [H] (hydrogen atom) | 470.1
- C-H: FCCCCCCc1cc[c]cc1 + [H] (hydrogen atom) | 472.0
- C-F: [F] (fluorine atom) + [CH2]CCCCCc1ccccc1 | 474.1

CCc1coc(Cc2ccccc2)n1:

- C-C: [CH3] (methyl radical) + [CH2]c1coc(Cc2ccccc2)n1 | 329.7
- C-H: CCc1coc([CH]c2ccccc2)n1 + [H] (hydrogen atom) | 337.7
- C-H: C[CH]c1coc(Cc2ccccc2)n1 + [H] (hydrogen atom) | 369.5
- C-C: [CH2]c1nc(CC)co1 + [c]1ccccc1 (phenyl radical) | 377.7
- C-C: CCc1co[c]n1 + [CH2]c1ccccc1 (benzyl radical) | 417.1
- C-H: [CH2]Cc1coc(Cc2ccccc2)n1 + [H] (hydrogen atom) | 427.2
- C-C: [CH2]C (ethyl radical) + [c]1coc(Cc2ccccc2)n1 | 462.5
- C-H: CCc1coc(Cc2c[c]ccc2)n1 + [H] (hydrogen atom) | 471.0
- C-H: CCc1coc(Cc2[c]cccc2)n1 + [H] (hydrogen atom) | 471.9
- C-H: CCc1coc(Cc2cc[c]cc2)n1 + [H] (hydrogen atom) | 472.4
- C-H: CCc1[c]oc(Cc2ccccc2)n1 + [H] (hydrogen atom) | 506.8

CC1CC(C)N(C(=O)Nc2[nH]nc(N(C)C)c2Br)C1S(N)(=O)=O:

- C-S: CC1[CH]N(C(=O)Nc2[nH]nc(N(C)C)c2Br)C(C)C1 + N[S](=O)=O | 289.0
- C-N: C[N]c1n[nH]c(NC(=O)N2C(C)CC(C)C2S(N)(=O)=O)c1Br + [CH3] (methyl radical) | 303.3
- N-S: CC1CC(C)N(C(=O)Nc2[nH]nc(N(C)C)c2Br)C1[S](=O)=O + [NH2] (amino radical) | 314.9
- C-N: CC1CC(C)N([C]=O)C1S(N)(=O)=O + CN(C)c1n[nH]c([NH])c1Br | 335.4
- C-C: CC1C[CH]N(C(=O)Nc2[nH]nc(N(C)C)c2Br)C1S(N)(=O)=O + [CH3] (methyl radical) | 359.6
- C-Br: CC1CC(C)N(C(=O)Nc2[c]c(N(C)C)n[nH]2)C1S(N)(=O)=O + [Br] (bromine atom) | 366.4
- C-C: [CH3] (methyl radical) + CC1C[CH]C(S(N)(=O)=O)N1C(=O)Nc1[nH]nc(N(C)C)c1Br | 369.0
- N-H: CC1CC(C)N(C(=O)[N]c2[nH]nc(N(C)C)c2Br)C1S(N)(=O)=O + [H] (hydrogen atom) | 374.6
- N-H: CC1CC(C)N(C(=O)NC2=C(Br)C(N(C)C)=N[N]2)C1S(N)(=O)=O + [H] (hydrogen atom) | 389.2
- C-H: [CH2]N(C)c1n[nH]c(NC(=O)N2C(C)CC(C)C2S(N)(=O)=O)c1Br + [H] (hydrogen atom) | 393.5
- C-H: C[C]1CC(C)C(S(N)(=O)=O)N1C(=O)Nc1[nH]nc(N(C)C)c1Br + [H] (hydrogen atom) | 394.7
- C-N: CC1CC(C)C(S(N)(=O)=O)[N]1 + CN(C)c1n[nH]c(N[C]=O)c1Br | 395.7
- C-H: CC1CC(C)N(C(=O)Nc2[nH]nc(N(C)C)c2Br)[C]1S(N)(=O)=O + [H] (hydrogen atom) | 398.7
- C-H: C[C]1CC(C)N(C(=O)Nc2[nH]nc(N(C)C)c2Br)C1S(N)(=O)=O + [H] (hydrogen atom) | 403.1
- C-H: CC1[CH]C(C)N(C(=O)Nc2[nH]nc(N(C)C)c2Br)C1S(N)(=O)=O + [H] (hydrogen atom) | 416.4
- C-N: CC1CC(C)N(C(=O)Nc2[nH]n[c]c2Br)C1S(N)(=O)=O + C[N]C | 427.7
- C-H: [CH2]C1CC(C)N(C(=O)Nc2[nH]nc(N(C)C)c2Br)C1S(N)(=O)=O + [H] (hydrogen atom) | 428.4
- C-H: [CH2]C1CC(C)C(S(N)(=O)=O)N1C(=O)Nc1[nH]nc(N(C)C)c1Br + [H] (hydrogen atom) | 430.6
- N-H: CC1CC(C)N(C(=O)Nc2[nH]nc(N(C)C)c2Br)C1S([NH])(=O)=O + [H] (hydrogen atom) | 448.6
- C-N: CC1CC(C)N(C([NH])=O)C1S(N)(=O)=O + CN(C)c1n[nH][c]c1Br | 503.3

CNC(=O)CNC(C)=O:

- C-C: CN[C]=O + [CH2]NC(C)=O | 348.5
- C-H: CNC(=O)[CH]NC(C)=O + [H] (hydrogen atom) | 356.4
- C-C: CNC(=O)CN[C]=O + [CH3] (methyl radical) | 375.7
- C-H: [CH2]NC(=O)CNC(C)=O + [H] (hydrogen atom) | 389.4
- C-N: [CH2]C(=O)NC + CC([NH])=O | 394.0
- C-N: CNC(=O)C[NH] + C[C]=O (acetyl radical) | 401.4
- C-N: [CH3] (methyl radical) + CC(=O)NCC([NH])=O | 404.4
- C-H: [CH2]C(=O)NCC(=O)NC + [H] (hydrogen atom) | 412.2
- C-N: C[NH] + CC(=O)NC[C]=O | 417.5
- N-H: CNC(=O)C[N]C(C)=O + [H] (hydrogen atom) | 453.4
- N-H: C[N]C(=O)CNC(C)=O + [H] (hydrogen atom) | 453.8

COC(=O)C=C=CC[SiH3]:

- C-Si: [CH2]C=C=CC(=O)OC + [SiH3] | 310.8
- C-C: [CH]=C=CC(=O)OC + [CH2][SiH3] | 321.5
- C-C: CO[C]=O + [CH]=C=CC[SiH3] | 345.2
- C-H: COC(=O)C=C=[C]C[SiH3] + [H] (hydrogen atom) | 354.8
- C-H: COC(=O)C=C=C[CH][SiH3] + [H] (hydrogen atom) | 364.6
- C-H: COC(=O)[C]=C=CC[SiH3] + [H] (hydrogen atom) | 381.9
- Si-H: COC(=O)C=C=CC[SiH2] + [H] (hydrogen atom) | 388.2
- C-H: [CH2]OC(=O)C=C=CC[SiH3] + [H] (hydrogen atom) | 414.5
- C-O: C[O] (methoxy radical) + O=[C]C=C=CC[SiH3] | 416.8

COC(=O)c1cocc1C(F)(F)F:

- C-O: [CH3] (methyl radical) + [O]C(=O)c1cocc1C(F)(F)F | 375.3
- C-H: [CH2]OC(=O)c1cocc1C(F)(F)F + [H] (hydrogen atom) | 416.7
- C-O: C[O] (methoxy radical) + O=[C]c1cocc1C(F)(F)F | 421.8
- C-C: CO[C]=O + FC(F)(F)c1[c]coc1 | 476.5
- C-C: COC(=O)c1[c]coc1 + F[C](F)F | 486.1
- C-H: COC(=O)c1co[c]c1C(F)(F)F + [H] (hydrogen atom) | 509.1
- C-H: COC(=O)c1[c]occ1C(F)(F)F + [H] (hydrogen atom) | 509.7
- C-F: COC(=O)c1cocc1[C](F)F + [F] (fluorine atom) | 511.1